Calculated electron affinities of radicals (gas phase, 298.15 K, machine-learned potential, ±0.5 kcal/mol)

radical: anion; electron affinity (kcal/mol)
- CC(=O)[C](O)N(C)C: CC(=O)[C-](O)N(C)C; 26.9
- C=Cc1cc([NH])n[nH]1: C=Cc1cc([NH-])n[nH]1; 32.5
- [O]CN1CCC(F)C1: [O-]CN1CCC(F)C1; 52.2
- [CH2]C(=O)C(O)N(C)C: [CH2-]C(=O)C(O)N(C)C; 53.1
- C=CC1=CC(N)=N[N]1: C=Cc1cc(N)n[n-]1; 53.6